Calculated bonds broken and formed (isolated molecules, 298.15 K, bond dissociation enthalpies in kJ/mol, machine-learned potential, ±2 kJ/mol)

CCc1n[nH]cc1C=O + methane, C → acetaldehyde, CC=O + CCc1cc[nH]n1
Broken: C-C in CCc1n[nH]cc1C=O 451.1, C-H in methane, C 438.0
Formed: C-C in acetaldehyde, CC=O 353.0, C-H in CCc1cc[nH]n1 502.9
ΔH = 889.1 - 855.9 = 33.2 kJ/mol